## Computed electron affinities of radicals (gas phase, 298.15 K, ±2 kJ/mol)

radical	anion	electron affinity (kJ/mol)
C1=Nc2ccnnc2[N]1	c1cc2nc[n-]c2nn1	384.0